Calculated enthalpies of isomers (gas phase, 298.15 K)

C4H9BO2 (±0.7 kJ/mol)

| isomer | relative enthalpy (kJ/mol) |
| --- | --- |
| C[C@@H]1C[C@H]1B(O)O | 0.0 |
| C[C@@H]1C[C@@H]1B(O)O | 5.2 |

C9H14FN (±0.9 kJ/mol)

| isomer | relative enthalpy (kJ/mol) |
| --- | --- |
| C=C[C@@H](N/C=C\F)C1CCC1 | 0.0 |
| C=C[C@@H](N/C=C/F)C1CCC1 | 14.8 |

C16H27N3O5 (±1.4 kJ/mol)

| isomer | relative enthalpy (kJ/mol) |
| --- | --- |
| CC(=O)[C@@H]1C[C@H](NN)[C@@](O)(O[C@@](C#N)(CO)[C@@H]2COC[C@@H](C)C2)C1 | 0.0 |
| CC(=O)[C@@H]1C[C@@H](NN)[C@](O)(O[C@@](C#N)(CO)[C@H]2COC[C@@H](C)C2)C1 | 0.1 |
| CC(=O)[C@@H]1C[C@H](NN)[C@@](O)(O[C@@](C#N)(CO)[C@H]2COC[C@H](C)C2)C1 | 3.2 |

C7H10N4O3 (±3 kJ/mol)

| isomer | relative enthalpy (kJ/mol) |
| --- | --- |
| CC(C)n1nnc(C(N)=O)c1C(=O)O | 0.0 |
| O=C(O)CNc1nncnc1CCO | 115.8 |
| O=C(Nc1nnno1)[C@@H]1CCCOC1 | 258.8 |
| CC(C)n1c(C=O)nnc1O/C=N\O | 322.1 |
| [N-]=[N+]=NC(=O)[C@@H]1CCC[C@@H]([N+](=O)[O-])C1 | 417.0 |
| CN(C)CC(=O)c1nnoc1/C=N/O | 466.5 |